# Calculated proton affinities (gas phase, 298.15 K, ±0.02 eV)

## CN(C)C1CCCC([N+](=O)[O-])C1

ion formed	atom	proton affinity (eV)
C[NH+](C)C1CCCC([N+](=O)[O-])C1	N	9.863

## COC(=O)C1CCCC(Br)C1

ion formed	atom	proton affinity (eV)
COC(=[OH+])C1CCCC(Br)C1	O	8.691

## COC(=O)C1CCCC(C#N)C1

ion formed	atom	proton affinity (eV)
COC(=[OH+])C1CCCC(C#N)C1	O	8.720
COC(=O)C1CCCC(C#[NH+])C1	N	8.554
C[OH+]C(=O)C1CCCC(C#N)C1	O	8.115

## COC(=O)C1CCCC(C(=O)OO)C1

ion formed	atom	proton affinity (eV)
COC(=[OH+])C1CCCC(C(=O)OO)C1	O	8.634
COC(=O)C1CCCC(C(=[OH+])OO)C1	O	8.467

## COC(=O)C1CCCC(C(C)(C)C)C1

ion formed	atom	proton affinity (eV)
COC(=[OH+])C1CCCC(C(C)(C)C)C1	O	8.877